# Computed bonds broken and formed (gas phase, 298.15 K, bond dissociation enthalpies in kJ/mol, ±2 kJ/mol)

CS(=O)(=O)c1coc(C(N)=O)n1 + ammonia, N -> CS(=O)(=O)c1coc(N)n1 + formamide, NC=O
Broken: C-C in CS(=O)(=O)c1coc(C(N)=O)n1 450.0, N-H in ammonia, N 448.6
Formed: C-N in CS(=O)(=O)c1coc(N)n1 490.8, C-H in formamide, NC=O 392.6
ΔH = 898.6 - 883.4 = 15.2 kJ/mol